# Bond dissociation enthalpies, calculated (isolated molecules, 298.15 K, some bonds left out, from a machine-learned potential, ±2 kJ/mol)

## NNC1CNCSC1

bond	radicals formed	bond dissociation enthalpy (kJ/mol)
N-N	[NH2] (amino radical) + [NH]C1CNCSC1	268
C-N	[NH]N + [CH]1CNCSC1	279
N-H	N[N]C1CNCSC1 + [H] (hydrogen atom)	330
N-H	[NH]NC1CNCSC1 + [H] (hydrogen atom)	340
C-H	NNC1CN[CH]SC1 + [H] (hydrogen atom)	380
C-H	NN[C]1CNCSC1 + [H] (hydrogen atom)	389
N-H	NNC1C[N]CSC1 + [H] (hydrogen atom)	394
C-H	NNC1[CH]SCNC1 + [H] (hydrogen atom)	394

## NNC1COC(CO)C1

bond	radicals formed	bond dissociation enthalpy (kJ/mol)
N-N	[NH2] (amino radical) + [NH]C1COC(CO)C1	275
C-N	[NH]N + OCC1C[CH]CO1	281
N-H	N[N]C1COC(CO)C1 + [H] (hydrogen atom)	339
N-H	[NH]NC1COC(CO)C1 + [H] (hydrogen atom)	345
C-C	NNC1C[CH]OC1 + [CH2]O	359
C-H	NNC1COC([CH]O)C1 + [H] (hydrogen atom)	389
C-H	NNC1[CH]OC(CO)C1 + [H] (hydrogen atom)	392
C-H	NN[C]1COC(CO)C1 + [H] (hydrogen atom)	393
C-H	NNC1CO[C](CO)C1 + [H] (hydrogen atom)	394
C-O	[CH2]C1CC(NN)CO1 + [OH] (hydroxyl radical)	408
C-H	NNC1[CH]C(CO)OC1 + [H] (hydrogen atom)	422
O-H	NNC1COC(C[O])C1 + [H] (hydrogen atom)	452

## NNC1COSC1

bond	radicals formed	bond dissociation enthalpy (kJ/mol)
N-N	[NH2] (amino radical) + [NH]C1COSC1	274
C-N	[NH]N + [CH]1COSC1	281
N-H	N[N]C1COSC1 + [H] (hydrogen atom)	331
N-H	[NH]NC1COSC1 + [H] (hydrogen atom)	341
C-H	NNC1[CH]SOC1 + [H] (hydrogen atom)	378
C-H	NN[C]1COSC1 + [H] (hydrogen atom)	390
C-H	NNC1[CH]OSC1 + [H] (hydrogen atom)	403

## NNC1CSCC1Nc1nc(C(=O)CC(=O)O)no1

bond	radicals formed	bond dissociation enthalpy (kJ/mol)
N-N	[NH2] (amino radical) + [NH]C1CSCC1Nc1nc(C(=O)CC(=O)O)no1	292
C-N	[NH]N + O=C(O)CC(=O)c1noc(NC2[CH]CSC2)n1	301
N-H	[NH]NC1CSCC1Nc1nc(C(=O)CC(=O)O)no1 + [H] (hydrogen atom)	339
N-H	N[N]C1CSCC1Nc1nc(C(=O)CC(=O)O)no1 + [H] (hydrogen atom)	340
C-C	NNC1CSCC1Nc1nc([C]=O)no1 + [CH2]C(=O)O	358
C-C	[CH2]C(=O)c1noc(NC2CSCC2NN)n1 + O=[C]O	369
C-N	NNC1[CH]CSC1 + [NH]c1nc(C(=O)CC(=O)O)no1	378
C-H	NNC1[CH]SCC1Nc1nc(C(=O)CC(=O)O)no1 + [H] (hydrogen atom)	382
C-H	NNC1CS[CH]C1Nc1nc(C(=O)CC(=O)O)no1 + [H] (hydrogen atom)	384
C-H	NN[C]1CSCC1Nc1nc(C(=O)CC(=O)O)no1 + [H] (hydrogen atom)	391
C-H	NNC1CSCC1Nc1nc(C(=O)[CH]C(=O)O)no1 + [H] (hydrogen atom)	396
N-H	NNC1CSCC1[N]c1nc(C(=O)CC(=O)O)no1 + [H] (hydrogen atom)	408
C-H	NNC1CSC[C]1Nc1nc(C(=O)CC(=O)O)no1 + [H] (hydrogen atom)	419
C-C	NNC1CSCC1Nc1n[c]no1 + O=[C]CC(=O)O	441
C-O	NNC1CSCC1Nc1nc(C(=O)C[C]=O)no1 + [OH] (hydroxyl radical)	474
O-H	NNC1CSCC1Nc1nc(C(=O)CC([O])=O)no1 + [H] (hydrogen atom)	478
C-N	[NH]C1CSCC1NN + O=C(O)CC(=O)c1n[c]on1	515

## NNC1CSCCCN1

bond	radicals formed	bond dissociation enthalpy (kJ/mol)
C-N	[NH]N + [CH]1CSCCCN1	257
N-N	[NH2] (amino radical) + [NH]C1CSCCCN1	275
N-H	N[N]C1CSCCCN1 + [H] (hydrogen atom)	330
N-H	[NH]NC1CSCCCN1 + [H] (hydrogen atom)	341
C-H	NN[C]1CSCCCN1 + [H] (hydrogen atom)	373
C-H	NNC1[CH]SCCCN1 + [H] (hydrogen atom)	386
C-H	NNC1CSCC[CH]N1 + [H] (hydrogen atom)	389
C-H	NNC1CS[CH]CCN1 + [H] (hydrogen atom)	394
N-H	NNC1CSCCC[N]1 + [H] (hydrogen atom)	394
C-H	NNC1CSC[CH]CN1 + [H] (hydrogen atom)	406

## NNC1Cc2nonc21

bond	radicals formed	bond dissociation enthalpy (kJ/mol)
C-N	[NH]N + [CH]1Cc2nonc21	268
N-N	[NH2] (amino radical) + [NH]C1Cc2nonc21	281
N-H	N[N]C1Cc2nonc21 + [H] (hydrogen atom)	335
N-H	[NH]NC1Cc2nonc21 + [H] (hydrogen atom)	352
C-H	NN[C]1Cc2nonc21 + [H] (hydrogen atom)	357
C-H	NNC1[CH]c2nonc21 + [H] (hydrogen atom)	399

## NNC1NCCC(C(=O)O)CS1

bond	radicals formed	bond dissociation enthalpy (kJ/mol)
C-N	[NH]N + O=C(O)C1CCN[CH]SC1	253
N-N	[NH2] (amino radical) + [NH]C1NCCC(C(=O)O)CS1	273
N-H	N[N]C1NCCC(C(=O)O)CS1 + [H] (hydrogen atom)	343
N-H	[NH]NC1NCCC(C(=O)O)CS1 + [H] (hydrogen atom)	353
C-H	NN[C]1NCCC(C(=O)O)CS1 + [H] (hydrogen atom)	368
C-H	NNC1NCC[C](C(=O)O)CS1 + [H] (hydrogen atom)	374
C-C	NNC1NCC[CH]CS1 + O=[C]O	376
C-H	NNC1NCCC(C(=O)O)[CH]S1 + [H] (hydrogen atom)	392
N-H	NNC1[N]CCC(C(=O)O)CS1 + [H] (hydrogen atom)	396
C-H	NNC1N[CH]CC(C(=O)O)CS1 + [H] (hydrogen atom)	399
C-H	NNC1NC[CH]C(C(=O)O)CS1 + [H] (hydrogen atom)	420
C-O	NNC1NCCC([C]=O)CS1 + [OH] (hydroxyl radical)	458
O-H	NNC1NCCC(C([O])=O)CS1 + [H] (hydrogen atom)	460

## NNC1NCCN1

bond	radicals formed	bond dissociation enthalpy (kJ/mol)
C-N	[NH]N + [CH]1NCCN1	282
N-N	[NH2] (amino radical) + [NH]C1NCCN1	286
N-H	N[N]C1NCCN1 + [H] (hydrogen atom)	336
N-H	[NH]NC1NCCN1 + [H] (hydrogen atom)	343
C-H	NNC1N[CH]CN1 + [H] (hydrogen atom)	381
C-H	NN[C]1NCCN1 + [H] (hydrogen atom)	382
N-H	NNC1[N]CCN1 + [H] (hydrogen atom)	401